Electron affinities of radicals (computed, isolated molecules, 298.15 K, from a machine-learned potential, ±2 kJ/mol)

{"radical": "CC(C)(CC[NH])C(F)(F)F", "anion": "CC(C)(CC[NH-])C(F)(F)F", "electron_affinity_kj_per_mol": 110}
{"radical": "COC(C[CH]C(=O)O)OC", "anion": "COC(C[CH-]C(=O)O)OC", "electron_affinity_kj_per_mol": 177}
{"radical": "C#CCC([NH])(O)CC(C)=O", "anion": "C#CCC([NH-])(O)CC(C)=O", "electron_affinity_kj_per_mol": 178}
{"radical": "C#CCC(N)(O)[CH]C(C)=O", "anion": "C#CCC(N)(O)[CH-]C(C)=O", "electron_affinity_kj_per_mol": 239}
{"radical": "O=C([CH]OC(F)(F)F)CCO", "anion": "O=C([CH-]OC(F)(F)F)CCO", "electron_affinity_kj_per_mol": 249}
{"radical": "C#CCC(N)(O)CC([CH2])=O", "anion": "C#CCC(N)(O)CC([CH2-])=O", "electron_affinity_kj_per_mol": 250}
{"radical": "O=C([CH]CO)COC(F)(F)F", "anion": "O=C([CH-]CO)COC(F)(F)F", "electron_affinity_kj_per_mol": 253}
{"radical": "[O]CCC(=O)COC(F)(F)F", "anion": "O=C(CC[O-])COC(F)(F)F", "electron_affinity_kj_per_mol": 267}
{"radical": "C#CCC(N)([O])CC(C)=O", "anion": "C#CCC(N)([O-])CC(C)=O", "electron_affinity_kj_per_mol": 272}
{"radical": "[C]#CCC(N)(O)CC(C)=O", "anion": "[C-]#CCC(N)(O)CC(C)=O", "electron_affinity_kj_per_mol": 336}
{"radical": "COC(CCC([O])=O)OC", "anion": "COC(CCC(=O)[O-])OC", "electron_affinity_kj_per_mol": 339}